Electron affinities of radicals (calculated, gas phase, 298.15 K, from a machine-learned potential, ±2 kJ/mol)

{"radical": "CN(C)c1conc1S([NH])(=O)=O", "anion": "CN(C)c1conc1S([NH-])(=O)=O", "electron_affinity_kj_per_mol": 354.7}